Deprotonation enthalpies (computed, isolated molecules, 298.15 K, from a machine-learned potential, ±2 kJ/mol):

CCNC(=O)N[N+](=O)[O-]

ion formed	atom	deprotonation enthalpy (kJ/mol)
CCNC(=O)[N-][N+](=O)[O-]	N	1384
CC[N-]C(=O)N[N+](=O)[O-]	N	1449

CN(C)NC(=O)NC1CC1

ion formed	atom	deprotonation enthalpy (kJ/mol)
CN(C)NC(=O)[N-]C1CC1	N	1502
CN(C)[N-]C(=O)NC1CC1	N	1506

CN(C)NC(=O)NCC(=O)O

ion formed	atom	deprotonation enthalpy (kJ/mol)
CN(C)NC(=O)NCC(=O)[O-]	O	1404
CN(C)[N-]C(=O)NCC(=O)O	N	1424
CN(C)NC(=O)[N-]CC(=O)O	N	1434
CN(C)NC(=O)N[CH-]C(=O)O	C	1500

CN(C)NC(N)=O

ion formed	atom	deprotonation enthalpy (kJ/mol)
CN(C)[N-]C(N)=O	N	1510
CN(C)NC([NH-])=O	N	1518